Weakest bonds, computed (isolated molecules, 298.15 K, ±0.5 kcal/mol):

molecule                  weakest bond  bond dissociation enthalpy (kcal/mol)
O=[N+]([O-])OCCCc1ccccc1  N-O           42.0
N#CCC(=O)CO[N+](=O)[O-]   N-O           39.9
COOCC(F)(F)F              O-O           38.8
COOc1ccc(C(=O)OC)cc1      O-O           18.8